Calculated conformers (gas phase, atoms numbered as in the SMILES, hydrogens last, machine-learned potential, ±0.1 kcal/mol)

**O=C[C@H](O)CCCO**

conformer: shape | energy above the lowest (kcal/mol)
- 1: O1-C2-C3-O4 0°; C2-C3-O4-H11 2°; C2-C3-C5-C6 -165°; C3-C5-C6-C7 -65°; C5-C6-C7-O8 77°; hydrogen bond O4-H···O1 2.01 Å; hydrogen bond O8-H···O4 1.88 Å | 0.00
- 2: O1-C2-C3-O4 -1°; C2-C3-O4-H11 7°; C2-C3-C5-C6 52°; C3-C5-C6-C7 55°; C5-C6-C7-O8 49°; hydrogen bond O4-H···O1 2.05 Å; hydrogen bond O8-H···O4 2.07 Å | 0.56
- 3: O1-C2-C3-O4 0°; C2-C3-O4-H11 2°; C2-C3-C5-C6 -177°; C3-C5-C6-C7 -180°; C5-C6-C7-O8 -61°; hydrogen bond O4-H···O1 2.05 Å | 1.19
- 4: O1-C2-C3-O4 -2°; C2-C3-O4-H11 5°; C2-C3-C5-C6 62°; C3-C5-C6-C7 179°; C5-C6-C7-O8 62°; hydrogen bond O4-H···O1 2.05 Å | 1.37
- 5: O1-C2-C3-O4 0°; C2-C3-O4-H11 2°; C2-C3-C5-C6 -178°; C3-C5-C6-C7 -175°; C5-C6-C7-O8 60°; hydrogen bond O4-H···O1 2.04 Å | 1.83

**O=C[C@H](O)CCCl**

- 1: O1-C2-C3-O4 0°; C2-C3-O4-H10 3°; C2-C3-C5-C6 -177°; C3-C5-C6-Cl7 67°; hydrogen bond O4-H···O1 2.05 Å | 0.00
- 2: O1-C2-C3-O4 -8°; C2-C3-O4-H10 8°; C2-C3-C5-C6 67°; C3-C5-C6-Cl7 -71°; hydrogen bond O4-H···O1 2.03 Å | 0.26
- 3: O1-C2-C3-O4 0°; C2-C3-O4-H10 2°; C2-C3-C5-C6 -178°; C3-C5-C6-Cl7 179°; hydrogen bond O4-H···O1 2.05 Å | 0.83
- 4: O1-C2-C3-O4 -3°; C2-C3-O4-H10 7°; C2-C3-C5-C6 65°; C3-C5-C6-Cl7 -179°; hydrogen bond O4-H···O1 2.06 Å | 1.36
- 5: O1-C2-C3-O4 -1°; C2-C3-O4-H10 4°; C2-C3-C5-C6 -92°; C3-C5-C6-Cl7 66°; hydrogen bond O4-H···O1 2.00 Å | 2.30

**O=C[C@H](O)C[N+](=O)[O-]**

- 1: O1-C2-C3-O4 -11°; C2-C3-O4-H11 8°; C2-C3-C5-N6 60°; C3-C5-N6-O7 -48°; hydrogen bond O4-H···O1 2.04 Å | 0.00
- 2: O1-C2-C3-O4 169°; C2-C3-O4-H11 -64°; C2-C3-C5-N6 62°; C3-C5-N6-O7 4°; hydrogen bond O4-H···O7 2.13 Å | 0.39
- 3: O1-C2-C3-O4 157°; C2-C3-O4-H11 172°; C2-C3-C5-N6 -171°; C3-C5-N6-O7 -12°; hydrogen bond O4-H···O7 2.17 Å | 0.75
- 4: O1-C2-C3-O4 -1°; C2-C3-O4-H11 2°; C2-C3-C5-N6 -69°; C3-C5-N6-O7 87°; hydrogen bond O4-H···O1 2.01 Å | 1.42

**O=C[C@H](O)Cc1ccc(C(F)(F)F)cc1**

- 1: O1-C2-C3-O4 -1°; C2-C3-O4-H18 1°; C2-C3-C5-C6 57°; C3-C5-C6-C7 -101°; C8-C9-C10-F11 146°; hydrogen bond O4-H···O1 2.04 Å | 0.00
- 2: O1-C2-C3-O4 1°; C2-C3-O4-H18 2°; C2-C3-C5-C6 -65°; C3-C5-C6-C7 -73°; C8-C9-C10-F11 -87°; hydrogen bond O4-H···O1 2.03 Å | 0.38
- 3: O1-C2-C3-O4 -1°; C2-C3-O4-H18 3°; C2-C3-C5-C6 -66°; C3-C5-C6-C7 -73°; C8-C9-C10-F11 -142°; hydrogen bond O4-H···O1 2.04 Å | 0.40
- 4: O1-C2-C3-O4 0°; C2-C3-O4-H18 3°; C2-C3-C5-C6 -173°; C3-C5-C6-C7 99°; C8-C9-C10-F11 -83°; hydrogen bond O4-H···O1 2.05 Å | 0.45
- 5: O1-C2-C3-O4 160°; C2-C3-O4-H18 -77°; C2-C3-C5-C6 71°; C3-C5-C6-C7 -89°; C8-C9-C10-F11 -36° | 1.86

**O=CC[C@H](O)C(F)(F)F**

- 1: O1-C2-C3-C4 3°; C2-C3-C4-O5 -62°; C3-C4-O5-H14 68°; C3-C4-C6-F7 60°; hydrogen bond O5-H···O1 2.15 Å | 0.00
- 2: O1-C2-C3-C4 -15°; C2-C3-C4-O5 -77°; C3-C4-O5-H14 164°; C3-C4-C6-F7 -65° | 0.95
- 3: O1-C2-C3-C4 -115°; C2-C3-C4-O5 -63°; C3-C4-O5-H14 176°; C3-C4-C6-F7 55° | 2.25
- 4: O1-C2-C3-C4 11°; C2-C3-C4-O5 -151°; C3-C4-O5-H14 176°; C3-C4-C6-F7 179° | 2.26
- 5: O1-C2-C3-C4 144°; C2-C3-C4-O5 55°; C3-C4-O5-H14 177°; C3-C4-C6-F7 -65° | 2.87

**O=CC[C@H](O)C(F)F**

- 1: O1-C2-C3-C4 5°; C2-C3-C4-O5 -62°; C3-C4-O5-H13 65°; C3-C4-C6-F7 52°; hydrogen bond O5-H···O1 2.14 Å | 0.00
- 2: O1-C2-C3-C4 4°; C2-C3-C4-O5 -61°; C3-C4-O5-H13 67°; C3-C4-C6-F7 -170°; hydrogen bond O5-H···O1 2.15 Å | 0.84
- 3: O1-C2-C3-C4 -22°; C2-C3-C4-O5 48°; C3-C4-O5-H13 -44°; C3-C4-C6-F7 -66°; hydrogen bond O5-H···O1 1.92 Å | 1.25
- 4: O1-C2-C3-C4 -2°; C2-C3-C4-O5 -172°; C3-C4-O5-H13 -173°; C3-C4-C6-F7 55° | 1.52
- 5: O1-C2-C3-C4 -16°; C2-C3-C4-O5 -77°; C3-C4-O5-H13 167°; C3-C4-C6-F7 -64° | 1.89